## Reaction energies (calculated, isolated molecules, 298.15 K, ±0.03 eV)

{"reaction": "Cc1nnc(N(C)C)[nH]1 + ClCl ⇌ CN(C)c1nnc(CCl)[nH]1 + Cl", "type": "chlorination of a saturated carbon", "reaction_enthalpy_ev": -1.143, "delta_g_ev": -1.120}
{"reaction": "Cc1nnc(N(C)C)[nH]1 + ClCl ⇌ Cc1nnc(N(C)CCl)[nH]1 + Cl", "type": "chlorination of a saturated carbon", "reaction_enthalpy_ev": -1.414, "delta_g_ev": -1.389}
{"reaction": "Cc1nnc(NC(=O)C2(N)CCC2)s1 + [H][H] ⇌ CCCC(N)C(=O)Nc1nnc(C)s1", "type": "opening of the four-membered ring with hydrogen", "reaction_enthalpy_ev": -1.348, "delta_g_ev": -1.053}
{"reaction": "Cc1nnc(NC(=O)C2(N)CCC2)s1 + O ⇌ Cc1nnc(N)s1 + NC1(C(=O)O)CCC1", "type": "hydrolysis of the C(=O)-N bond", "reaction_enthalpy_ev": 0.274, "delta_g_ev": 0.196}
{"reaction": "Cc1nnc(NS(=O)(=O)c2nncs2)s1 + O[N+](=O)[O-] ⇌ Cc1nnc(NS(=O)(=O)c2nnc([N+](=O)[O-])s2)s1 + O", "type": "nitration of the aromatic ring with nitric acid", "reaction_enthalpy_ev": -0.770, "delta_g_ev": -0.708}
{"reaction": "Cc1nnc(NS(=O)(=O)c2nncs2)s1 + ClCl ⇌ Cc1nnc(NS(=O)(=O)c2nnc(Cl)s2)s1 + Cl", "type": "chlorination of the aromatic ring", "reaction_enthalpy_ev": -1.072, "delta_g_ev": -1.045}
{"reaction": "Cc1nnc(OC#N)o1 + ClCl ⇌ N#COc1nnc(CCl)o1 + Cl", "type": "chlorination of a saturated carbon", "reaction_enthalpy_ev": -0.954, "delta_g_ev": -0.932}
{"reaction": "Cc1nnc(OC#N)o1 + O ⇌ Cc1nnc(OC(N)=O)o1", "type": "addition of water to the C≡N bond", "reaction_enthalpy_ev": -2.013, "delta_g_ev": -1.511}
{"reaction": "Cc1nnc(P(C)C)[nH]1 + ClCl ⇌ CP(C)c1nnc(CCl)[nH]1 + Cl", "type": "chlorination of a saturated carbon", "reaction_enthalpy_ev": -1.107, "delta_g_ev": -1.077}
{"reaction": "Cc1nnc(P(C)C)[nH]1 + ClCl ⇌ Cc1nnc(P(C)CCl)[nH]1 + Cl", "type": "chlorination of a saturated carbon", "reaction_enthalpy_ev": -1.133, "delta_g_ev": -1.112}
{"reaction": "Cc1nnc(S(=O)(=O)c2nnc(Br)s2)s1 + Cl ⇌ Cc1nnc(S(=O)(=O)c2nnc(Cl)s2)s1 + Br", "type": "exchange of bromine for chlorine", "reaction_enthalpy_ev": 0.060, "delta_g_ev": 0.054}
{"reaction": "Cc1nnc(S(=O)(=O)c2nnc(Br)s2)s1 + ClCl ⇌ O=S(=O)(c1nnc(Br)s1)c1nnc(CCl)s1 + Cl", "type": "chlorination of a saturated carbon", "reaction_enthalpy_ev": -1.018, "delta_g_ev": -0.972}
{"reaction": "Cc1nnc[nH]1 + ClCl ⇌ Cc1nnc(Cl)[nH]1 + Cl", "type": "chlorination of the aromatic ring", "reaction_enthalpy_ev": -1.137, "delta_g_ev": -1.117}
{"reaction": "Cc1nnc[nH]1 + O[N+](=O)[O-] ⇌ Cc1nnc([N+](=O)[O-])[nH]1 + O", "type": "nitration of the aromatic ring with nitric acid", "reaction_enthalpy_ev": -1.011, "delta_g_ev": -0.957}
{"reaction": "Cc1nncc(N(O)CO)c1Br + ClCl ⇌ OCN(O)c1cnnc(CCl)c1Br + Cl", "type": "chlorination of a saturated carbon", "reaction_enthalpy_ev": -1.059, "delta_g_ev": -1.018}
{"reaction": "Cc1nncc(N(O)CO)c1Br + Cl ⇌ Cc1nncc(N(O)CO)c1Cl + Br", "type": "exchange of bromine for chlorine", "reaction_enthalpy_ev": 0.071, "delta_g_ev": 0.076}
{"reaction": "Cc1nnccc1CN + ClCl ⇌ Cc1nnccc1C(N)Cl + Cl", "type": "chlorination of a saturated carbon", "reaction_enthalpy_ev": -1.422, "delta_g_ev": -1.389}
{"reaction": "Cc1nnccc1CN + ClCl ⇌ NCc1ccnnc1CCl + Cl", "type": "chlorination of a saturated carbon", "reaction_enthalpy_ev": -1.169, "delta_g_ev": -1.136}
{"reaction": "Cc1nnccc1CP(C)C + ClCl ⇌ Cc1nncc(Cl)c1CP(C)C + Cl", "type": "chlorination of the aromatic ring", "reaction_enthalpy_ev": -1.256, "delta_g_ev": -1.217}
{"reaction": "Cc1nnccc1CP(C)C + C ⇌ CP(C)C + Cc1ccnnc1C", "type": "exchange of groups with methane", "reaction_enthalpy_ev": 0.113, "delta_g_ev": 0.027}
{"reaction": "Cc1nnccc1[Si](C)(C)CC=NO + ClCl ⇌ Cc1nnccc1[Si](C)(C)C(Cl)C=NO + Cl", "type": "chlorination of a saturated carbon", "reaction_enthalpy_ev": -1.141, "delta_g_ev": -1.112}
{"reaction": "Cc1nnccc1[Si](C)(C)CC=NO + ClCl ⇌ Cc1nncc(Cl)c1[Si](C)(C)CC=NO + Cl", "type": "chlorination of the aromatic ring", "reaction_enthalpy_ev": -1.141, "delta_g_ev": -1.103}